Reaction energies, computed (gas phase, 298.15 K, from a machine-learned potential, ±4 kJ/mol)

reaction	heat of reaction (kJ/mol)	ΔG (kJ/mol)
C#CCc1nccc(-c2ccco2)n1 + [H][H] → C=CCc1nccc(-c2ccco2)n1	-175	-138
C#CCc1nccc(-c2ccco2)n1 + ClCl → C#CC(Cl)c1nccc(-c2ccco2)n1 + Cl	-102	-100
C#CCc1nccc(-c2ccco2)n1 + ClCl → C#CCc1ncc(Cl)c(-c2ccco2)n1 + Cl	-100	-97
C#CCc1nccc(-c2ccco2)n1 + O[N+](=O)[O-] → C#CCc1ncc([N+](=O)[O-])c(-c2ccco2)n1 + O	-86	-80